Computed positions (Å), a relaxed molecule. Atoms in the order of the SMILES, hydrogens last

# CS[C@H]1N[C@@H]1CC(=O)O

18
CS[C@H]1N[C@@H]1CC(=O)O
C 1.211 1.860 2.310
S 0.731 2.142 0.594
C 0.319 0.485 0.147
N -1.018 -0.054 0.479
C -0.685 0.289 -0.916
C -0.624 -0.843 -1.910
C -0.034 -2.163 -1.430
O 0.650 -2.846 -2.142
O -0.367 -2.553 -0.194
H 0.384 1.446 2.882
H 2.071 1.198 2.362
H 1.482 2.829 2.723
H 1.114 -0.244 0.255
H -1.587 0.673 0.898
H -1.139 1.196 -1.297
H -1.640 -1.062 -2.247
H -0.050 -0.541 -2.782
H -0.820 -1.811 0.266

Bonds of each atom but hydrogen, with their lengths:
C1: S2 1.804, H10 1.087, H11 1.087, H12 1.088
S2: C1 1.804, C3 1.765
C3: S2 1.765, N4 1.479, C5 1.475, H13 1.084
N4: C3 1.479, C5 1.475, H14 1.014
C5: C3 1.475, N4 1.475, C6 1.508, H15 1.083
C6: C5 1.508, C7 1.523, H16 1.093, H17 1.087
C7: C6 1.523, O8 1.201, O9 1.338
O8: C7 1.201
O9: C7 1.338, H18 0.984

Double bond: C7=O8

Angles: C1–S2–C3 99°, S2–C3–N4 120°, S2–C3–C5 118°, N4–C3–C5 60°, C3–N4–C5 60°, C3–C5–N4 60°, C3–C5–C6 123°, N4–C5–C6 117°, C5–C6–C7 117°, C6–C7–O8 122°, C6–C7–O9 117°, O8–C7–O9 122°